**Computed isomers (gas phase, 298.15 K)**

**C16H26BNO3Si (±1.3 kJ/mol)**

isomer	relative enthalpy (kJ/mol)
C[Si](C)(C)[C@@H]1C[C@H](B(O)O)CC[C@@H]1NC(=O)c1ccccc1	0
C[Si](C)(C)[C@@H]1C[C@@H](B(O)O)CC[C@H]1NC(=O)c1ccccc1	11
C[Si](C)(C)[C@@H]1C[C@@H](B(O)O)CC[C@@H]1NC(=O)c1ccccc1	1
C[Si](C)(C)[C@@H]1C[C@H](B(O)O)CC[C@H]1NC(=O)c1ccccc1	7

**C6H10BrNS (±0.8 kJ/mol)**

isomer	relative enthalpy (kJ/mol)
C=C[C@@H](Br)N/C=C\SC	0
C=C[C@@H](Br)N/C=C/SC	10

**C12H22N4O2S (±1.2 kJ/mol)**

isomer	relative enthalpy (kJ/mol)
CC(C)[C@@H](C)c1nnc(S(=O)(=O)[C@H]2CCCCN2)[nH]1	0
CC(C)[C@@H](C)c1nnc(S(=O)(=O)[C@@H]2CCCCN2)[nH]1	0

**C10H8N4O (±3 kJ/mol)**

isomer	relative enthalpy (kJ/mol)
O=C(Nc1cccnn1)c1ccccn1	103
O=C(Nc1ccnnc1)c1ccncc1	150
O=C(Nc1cccnc1)c1cccnn1	128
O=C[C@@H]1CCc2c1cnc1nncnc21	199
O=C(Nc1ccccn1)c1ncccn1	31
O=C(Nc1ccccc1)c1cnncn1	136
NC(=O)c1ccnc(-c2ccncc2)n1	0
N#CCNC(=O)Nc1ccc(C#N)cc1	53
O=C(Nc1ccccc1)c1cncnn1	133
O=C(Nc1cccnc1)c1ccnnc1	158
O=C(Cc1cnccn1)c1cccnn1	209
CC(=O)Nc1ccc2nc(C#N)[nH]c2c1	8

**C10H15BN4O4S (±4 kJ/mol)**

isomer	relative enthalpy (kJ/mol)
NC[C@@]1(C(=O)c2csnc2C(N)=O)CCN(B(O)O)C1	0
CC(=O)Cc1ncc(C(=O)N[C@@H]2NCS[C@H]2B(O)O)[nH]1	20

**C14H25FN2O2 (±1.2 kJ/mol)**

isomer	relative enthalpy (kJ/mol)
CC(C)(C)N1C[C@@H]2C[C@@H](F)NCC[C@@H]2C[C@H]1C(=O)O	12
CC(C)(C)N1C[C@@H]2C[C@@H](F)NCC[C@H]2C[C@H]1C(=O)O	14
CC(C)(C)N1C[C@@H]2C[C@@H](F)NCC[C@H]2C[C@@H]1C(=O)O	0
CC(C)(C)N1C[C@@H]2C[C@@H](F)NCC[C@@H]2C[C@@H]1C(=O)O	20

**C7H12N4OS (±1 kJ/mol)**

isomer	relative enthalpy (kJ/mol)
CS[C@@H]1CNC[C@@H]1Oc1cn[nH]n1	7
CS[C@@H]1CNC[C@H]1Oc1cn[nH]n1	0

**C8H2F4N6O3 (±1.3 kJ/mol)**

isomer	relative enthalpy (kJ/mol)
O=[N+]([O-])c1c(C(F)(F)F)nc(/C=N\O)c2c(F)nnnc12	3
O=[N+]([O-])c1c(C(F)(F)F)nc(/C=N/O)c2c(F)nnnc12	0